## Bond dissociation enthalpies (computed, gas phase, 298.15 K, some bonds left out, machine-learned potential, ±0.02 eV)

### C#CCCC(O)=CC

bond	radicals formed	bond dissociation enthalpy (eV)
C-C	C#C[CH2] + [CH2]C(O)=CC	2.839
O-H	C#CCCC([O])=CC + [H]	3.490
C-H	C#CCCC(O)=C[CH2] + [H]	3.714
C-H	C#CC[CH]C(O)=CC + [H]	3.858
C-H	C#C[CH]CC(O)=CC + [H]	3.880
C-C	C#CC[CH2] + CC=[C]O	4.465
C-C	[CH]=C(O)CCC#C + [CH3]	4.465
C-O	C#CCC[C]=CC + [OH]	4.746
C-H	C#CCCC(O)=[C]C + [H]	4.785
C-C	[C]#C + [CH2]CC(O)=CC	5.458
C-H	[C]#CCCC(O)=CC + [H]	5.788

### COCC(C)CC1CC1

bond	radicals formed	bond dissociation enthalpy (eV)
C-O	[CH3] + CC(C[O])CC1CC1	3.624
C-C	[CH2]OC + C[CH]CC1CC1	3.717
C-C	C[CH]COC + [CH2]C1CC1	3.746
C-O	C[O] + [CH2]C(C)CC1CC1	3.763
C-C	COC[CH]CC1CC1 + [CH3]	3.885
C-H	CO[CH]C(C)CC1CC1 + [H]	4.148
C-H	[CH2]OCC(C)CC1CC1 + [H]	4.182
C-H	COC[C](C)CC1CC1 + [H]	4.237
C-H	COCC(C)[CH]C1CC1 + [H]	4.239
C-C	[CH2]C(C)COC + [CH]1CC1	4.278
C-H	[CH2]C(COC)CC1CC1 + [H]	4.422
C-H	COCC(C)C[C]1CC1 + [H]	4.599
C-H	COCC(C)CC1[CH]C1 + [H]	4.709

### CCC(N)CC

bond	radicals formed	bond dissociation enthalpy (eV)
C-C	[CH2]C + CC[CH]N	3.560
C-N	CC[CH]CC + [NH2]	3.718
C-C	[CH3] + [CH2]C(N)CC	3.885
C-H	CC[C](N)CC + [H]	3.967
C-H	C[CH]C(N)CC + [H]	4.303
N-H	CCC([NH])CC + [H]	4.349
C-H	[CH2]CC(N)CC + [H]	4.375

### CC(=O)NCCBr

bond	radicals formed	bond dissociation enthalpy (eV)
C-Br	[CH2]CNC(C)=O + [Br]	3.154
C-C	[CH2]NC(C)=O + [CH2]Br	3.670
C-C	[CH3] + O=[C]NCCBr	3.873
C-H	CC(=O)N[CH]CBr + [H]	3.930
C-N	CC([NH])=O + [CH2]CBr	4.100
C-N	C[C]=O + [NH]CCBr	4.224
C-H	[CH2]C(=O)NCCBr + [H]	4.271
C-H	CC(=O)NC[CH]Br + [H]	4.355
N-H	CC(=O)[N]CCBr + [H]	4.730

### CS(=O)(=O)N1CCCO1

bond	radicals formed	bond dissociation enthalpy (eV)
N-S	C[S](=O)=O + C1C[N]OC1	2.300
C-H	CS(=O)(=O)N1[CH]CCO1 + [H]	4.118
C-H	CS(=O)(=O)N1CC[CH]O1 + [H]	4.166
C-H	CS(=O)(=O)N1C[CH]CO1 + [H]	4.285
C-H	[CH2]S(=O)(=O)N1CCCO1 + [H]	4.560

### CC(F)c1ccco1

bond	radicals formed	bond dissociation enthalpy (eV)
C-C	[CH3] + F[CH]c1ccco1	3.470
C-H	C[C](F)c1ccco1 + [H]	3.708
C-F	C[CH]c1ccco1 + [F]	4.249
C-H	[CH2]C(F)c1ccco1 + [H]	4.492
C-C	C[CH]F + [c]1ccco1	4.811
C-H	CC(F)c1cc[c]o1 + [H]	5.194
C-H	CC(F)c1[c]cco1 + [H]	5.206
C-H	CC(F)c1c[c]co1 + [H]	5.207

### C=Cc1ccoc1NN

bond	radicals formed	bond dissociation enthalpy (eV)
N-N	C=Cc1ccoc1[NH] + [NH2]	1.636
N-H	C=Cc1ccoc1[N]N + [H]	2.874
N-H	C=Cc1ccoc1N[NH] + [H]	3.505
C-N	C=Cc1[c]occ1 + [NH]N	3.941
C-H	C=[C]c1ccoc1NN + [H]	4.497
C-H	[CH]=Cc1ccoc1NN + [H]	4.793
C-H	C=Cc1c[c]oc1NN + [H]	5.143
C-H	C=Cc1[c]coc1NN + [H]	5.181
C-C	[CH]=C + NNc1[c]cco1	5.376